Distorted molecules, computed positions (Å) and forces (eV/Å, ±0.009). Atoms in the order of the SMILES, hydrogens last

C=CCCOC(=O)OCCC#N

Energy above the relaxed shape: 11.65 eV

atom x y z Fx Fy Fz
C1 2.35 -0.98 0.65 -16.06 -14.74 9.83
C2 1.24 -1.02 1.59 3.45 -7.96 -7.46
C3 0.86 -0.14 2.63 1.48 -4.12 3.33
C4 -0.49 0.37 2.51 -2.78 -3.91 6.38
O5 -0.74 1.06 1.49 -0.57 6.97 -8.29
C6 -1.05 0.70 0.23 -4.00 -10.09 3.59
O7 -1.65 -0.46 -0.11 2.91 4.76 3.09
O8 -0.78 1.53 -0.63 0.15 3.18 -4.41
C9 -1.27 0.98 -1.96 -1.82 -0.78 1.80
C10 -0.21 0.06 -2.43 -9.14 9.38 -11.56
C11 -0.45 -0.12 -4.01 -1.97 -2.61 1.33
N12 -1.00 -0.65 -4.92 1.37 1.49 1.20
H13 2.60 -1.42 -0.10 1.83 -6.42 -7.72
H14 2.67 -0.26 0.69 11.58 23.98 1.39
H15 0.88 -2.16 1.31 -0.65 2.92 1.72
H16 1.02 -0.78 3.64 -1.02 1.29 -1.91
H17 1.76 0.38 2.69 0.98 3.10 0.38
H18 -1.35 -0.37 2.51 1.53 -0.77 0.70
H19 -0.70 0.93 3.44 0.05 0.35 -0.53
H20 -2.29 0.50 -1.90 1.58 -0.14 0.76
H21 -1.62 1.80 -2.47 0.99 2.34 -1.70
H22 -0.13 -0.65 -1.96 0.78 -13.61 7.99
H23 0.58 0.50 -2.53 9.33 5.38 0.09

N[C@@H]1CC[C@@H]1c1cccs1

Energy above the relaxed shape: 1.32 eV

atom x y z Fx Fy Fz
N1 -2.09 0.67 0.70 -0.24 -6.34 -6.82
C2 -1.34 0.96 -0.53 -1.26 2.52 1.63
C3 -1.34 -0.02 -1.68 -0.02 2.17 -1.82
C4 0.10 0.53 -2.04 1.15 -3.09 2.31
C5 0.23 1.09 -0.54 -1.14 -4.25 -1.07
C6 0.93 0.16 0.44 -1.70 -0.57 -2.31
C7 1.05 -1.21 0.41 0.46 -0.10 -2.00
C8 1.68 -1.71 1.56 -0.50 -2.51 0.28
C9 1.83 -0.80 2.52 0.67 1.58 1.63
S10 1.33 0.75 1.92 0.90 0.74 2.35
H11 -2.02 1.30 1.32 0.73 6.31 5.73
H12 -1.76 -0.19 1.10 0.08 -0.43 0.18
H13 -1.73 1.99 -0.83 0.45 -1.23 -0.14
H14 -2.11 0.09 -2.49 0.64 -0.05 1.02
H15 -1.36 -1.01 -1.33 0.29 -1.43 0.39
H16 0.11 1.35 -2.70 0.04 0.46 -0.97
H17 0.89 -0.30 -2.22 -1.26 1.72 -0.31
H18 0.67 2.00 -0.51 1.04 3.24 0.36
H19 0.85 -1.81 -0.50 0.06 0.42 0.82
H20 1.89 -2.77 1.78 -0.06 0.68 -0.48
H21 2.25 -0.91 3.53 -0.33 0.15 -0.78

COc1ccc([C@@H](N)C(=O)NCBr)cc1

Energy above the relaxed shape: 5.29 eV

atom x y z Fx Fy Fz
C1 2.94 -3.84 -0.22 -4.61 -2.45 -2.55
O2 2.03 -3.22 0.66 -0.69 -0.46 0.73
C3 1.12 -2.27 0.23 4.80 -2.64 -3.03
C4 1.19 -1.75 -1.05 0.39 -0.92 -1.51
C5 0.23 -0.75 -1.33 2.54 -1.16 -1.28
C6 -0.52 -0.23 -0.38 -3.56 0.46 2.55
C7 -1.57 0.92 -0.78 -0.77 -2.87 3.00
N8 -2.85 0.87 0.27 2.79 3.39 -3.05
C9 -0.82 2.15 -0.67 1.61 3.48 4.12
O10 0.01 2.58 -1.42 -0.18 -0.23 -1.24
N11 -0.86 2.87 0.73 -6.67 -12.63 -4.63
C12 -0.26 3.91 0.88 5.96 9.32 3.31
Br13 -1.39 5.65 0.66 -0.34 0.50 -0.43
C14 -0.53 -0.94 0.92 -9.39 12.15 -1.59
C15 0.25 -1.84 1.16 3.90 -7.27 7.11
H16 3.59 -3.17 -0.57 2.82 2.78 -1.49
H17 2.38 -4.33 -1.26 1.22 1.29 2.85
H18 3.44 -4.65 0.23 0.17 -0.67 0.94
H19 1.88 -2.16 -1.94 -1.67 0.97 2.59
H20 0.26 -0.37 -2.30 -0.24 0.78 -1.42
H21 -1.75 0.82 -1.83 -0.80 -0.39 -0.48
H22 -3.47 1.55 -0.23 0.28 -0.86 0.93
H23 -3.25 -0.01 0.17 -0.69 -1.79 -0.33
H24 -1.58 2.35 1.28 1.14 1.55 -0.14
H25 0.65 4.14 0.28 -1.04 -0.48 -0.03
H26 -0.03 4.14 1.92 0.12 -0.12 -0.27
H27 -1.33 -0.35 1.73 2.44 -2.23 -2.15
H28 0.22 -2.28 2.25 0.49 0.50 -2.50